# Dissociation curves of O=C1CC[C@@H]1Br and hydrogen bromide (Br), O···Br, calculated (gas phase, molecules kept rigid in the shapes that they have in contact, zero with the same shapes far apart, from a machine-learned potential, ±0.4 kJ/mol)

{"distance_angstrom": 2.94, "energy_kj_per_mol": -9}
{"distance_angstrom": 3.14, "energy_kj_per_mol": -20}
{"distance_angstrom": 3.34, "energy_kj_per_mol": -23}
{"distance_angstrom": 3.54, "energy_kj_per_mol": -22}
{"distance_angstrom": 3.74, "energy_kj_per_mol": -19}
{"distance_angstrom": 4.04, "energy_kj_per_mol": -14}
{"distance_angstrom": 4.34, "energy_kj_per_mol": -11}
{"distance_angstrom": 4.84, "energy_kj_per_mol": -6}
{"distance_angstrom": 5.34, "energy_kj_per_mol": -4}
{"distance_angstrom": 6.34, "energy_kj_per_mol": -2}
{"distance_angstrom": 7.34, "energy_kj_per_mol": -1}
{"distance_angstrom": 9.34, "energy_kj_per_mol": 0}